## Calculated geometry (isolated molecules, Å, at the energy minimum)

### C=C/C=C\C=N\c1ccccc1, C11H11N

Rotational constants (GHz): 2.675, 0.364, 0.332

23
C11H11N
C 1.1682 -3.2575 -3.3745
C 0.9854 -2.4263 -2.3400
C 1.8550 -2.4304 -1.1783
C 1.7510 -1.6388 -0.0905
C 0.7349 -0.6249 0.1124
N 0.7297 0.0745 1.1862
C -0.2511 1.0782 1.3114
C -0.8743 1.2317 2.5508
C -1.8479 2.2049 2.7257
C -2.1867 3.0569 1.6777
C -1.5428 2.9285 0.4524
C -0.5800 1.9428 0.2649
H 0.5108 -3.2440 -4.2305
H 1.9828 -3.9697 -3.3796
H 0.1595 -1.7280 -2.3679
H 2.6669 -3.1481 -1.2052
H 2.4658 -1.7385 0.7149
H -0.0271 -0.4800 -0.6564
H -0.5885 0.5743 3.3594
H -2.3361 2.3068 3.6846
H -2.9344 3.8237 1.8203
H -1.7828 3.6016 -0.3588
H -0.0581 1.8622 -0.6790

### C=C/C=C\C=N/c1ccncc1, C10H10N2

Rotational constants (GHz): 2.734, 0.388, 0.383

22
C10H10N2
C 3.9728 0.6077 2.3676
C 3.1005 0.1603 1.4546
C 1.7168 0.5967 1.4365
C 0.7535 0.2111 0.5734
C 0.9526 -0.7383 -0.5127
N 0.0671 -1.1274 -1.3519
C -1.2405 -0.6232 -1.2700
C -1.6177 0.5091 -1.9881
C -2.9383 0.9303 -1.9175
N -3.8874 0.3156 -1.2060
C -3.5100 -0.7757 -0.5343
C -2.2192 -1.2862 -0.5333
H 3.6692 1.3155 3.1274
H 5.0004 0.2776 2.3743
H 3.4369 -0.5469 0.7088
H 1.4456 1.3094 2.2075
H -0.2400 0.6245 0.6839
H 1.9401 -1.1700 -0.6379
H -0.8945 1.0451 -2.5856
H -3.2501 1.8130 -2.4612
H -4.2835 -1.2703 0.0393
H -1.9741 -2.1778 0.0254

### C=C/C=N\Br, C3H4BrN

Rotational constants (GHz): 10.884, 1.494, 1.314

9
C3H4BrN
C -0.6700 1.3864 -0.2500
C -0.3714 0.0829 -0.2737
C 0.7355 -0.4353 0.5151
N 1.2108 -1.6188 0.6315
Br 0.3422 -2.9545 -0.3971
H -1.4881 1.7861 -0.8299
H -0.0979 2.0804 0.3514
H -0.9380 -0.6139 -0.8733
H 1.2769 0.2867 1.1260

### C=C/C=N/C#N, C4H4N2

Rotational constants (GHz): 29.167, 1.558, 1.479

10
C4H4N2
C -2.0119 -0.0813 -0.0025
C -0.8433 0.2006 -0.5898
C 0.4091 -0.0225 0.0994
N 1.5266 0.2528 -0.4773
C 2.6547 0.0221 0.2174
N 3.6790 -0.1446 0.7398
H -2.0467 -0.4829 1.0014
H -2.9516 0.0810 -0.5077
H -0.7840 0.6018 -1.5920
H 0.3681 -0.4271 1.1112